**Reaction energies, computed (isolated molecules, 298.15 K, ±2 kJ/mol)**

reaction	heat of reaction (kJ/mol)
FC(F)C1C=CC=C1 + O ⇌ OC1CC=CC1C(F)F	-23.6